Calculated bond lengths and angles (isolated molecules, atoms numbered as in the SMILES, hydrogens last):

CS(=O)(=O)C1=CCC[C@H]1Br:

{"bond": "C1-S2", "length_angstrom": 1.763}
{"bond": "S2=O3", "length_angstrom": 1.433}
{"bond": "S2=O4", "length_angstrom": 1.434}
{"bond": "S2-C5", "length_angstrom": 1.754}
{"bond": "C5=C6", "length_angstrom": 1.337}
{"bond": "C6-C7", "length_angstrom": 1.502}
{"bond": "C7-C8", "length_angstrom": 1.537}
{"bond": "C8-C9", "length_angstrom": 1.529}
{"bond": "C9-Br10", "length_angstrom": 1.980}
{"bond": "C9-C5", "length_angstrom": 1.495}

{"angle": "C1-S2-O3", "value_degrees": 107.9}
{"angle": "C1-S2-O4", "value_degrees": 108.0}
{"angle": "C1-S2-C5", "value_degrees": 105.2}
{"angle": "O3-S2-O4", "value_degrees": 120.6}
{"angle": "O3-S2-C5", "value_degrees": 107.4}
{"angle": "O4-S2-C5", "value_degrees": 106.7}
{"angle": "S2-C5-C6", "value_degrees": 123.5}
{"angle": "S2-C5-C9", "value_degrees": 124.4}
{"angle": "C6-C5-C9", "value_degrees": 111.9}
{"angle": "C5-C6-C7", "value_degrees": 110.9}
{"angle": "C6-C7-C8", "value_degrees": 102.6}
{"angle": "C7-C8-C9", "value_degrees": 104.9}
{"angle": "C8-C9-Br10", "value_degrees": 110.4}
{"angle": "C8-C9-C5", "value_degrees": 102.6}

CC(C)(C)/C=C/C=C/C=C/CC(=O)O:

{"bond": "C1-C2", "length_angstrom": 1.524}
{"bond": "C2-C3", "length_angstrom": 1.532}
{"bond": "C2-C4", "length_angstrom": 1.532}
{"bond": "C2-C5", "length_angstrom": 1.504}
{"bond": "C5=C6", "length_angstrom": 1.341}
{"bond": "C6-C7", "length_angstrom": 1.448}
{"bond": "C7=C8", "length_angstrom": 1.347}
{"bond": "C8-C9", "length_angstrom": 1.447}
{"bond": "C9=C10", "length_angstrom": 1.340}
{"bond": "C10-C11", "length_angstrom": 1.492}
{"bond": "C11-C12", "length_angstrom": 1.507}
{"bond": "C12=O13", "length_angstrom": 1.202}
{"bond": "C12-O14", "length_angstrom": 1.350}

{"angle": "C1-C2-C3", "value_degrees": 109.4}
{"angle": "C1-C2-C4", "value_degrees": 109.4}
{"angle": "C1-C2-C5", "value_degrees": 112.4}
{"angle": "C3-C2-C4", "value_degrees": 108.9}
{"angle": "C3-C2-C5", "value_degrees": 108.3}
{"angle": "C4-C2-C5", "value_degrees": 108.4}
{"angle": "C2-C5-C6", "value_degrees": 127.3}
{"angle": "C5-C6-C7", "value_degrees": 123.2}
{"angle": "C6-C7-C8", "value_degrees": 123.9}
{"angle": "C7-C8-C9", "value_degrees": 123.6}
{"angle": "C8-C9-C10", "value_degrees": 123.7}
{"angle": "C9-C10-C11", "value_degrees": 123.5}
{"angle": "C10-C11-C12", "value_degrees": 112.8}
{"angle": "C11-C12-O13", "value_degrees": 126.1}